**Tautomers, computed (isolated molecules, 298.15 K, from a machine-learned potential, ±0.7 kcal/mol)**

tautomer A: tautomer B; ΔH (A to B) (kcal/mol); ΔG (A to B) (kcal/mol); B at equilibrium (%)
CC(=O)Oc1cc2cccc([N+](=O)[O-])c2[nH]1: CC(=O)OC1=CC2=CC=CC([N+](=O)[O-])C2=N1; 39.5; 38.6; <1
CC(=O)Oc1cc2cccc([N+](=O)[O-])c2[nH]1: C=C(O)OC1=CC2=CC=CC([N+](=O)[O-])C2=N1; 63.3; 63.2; <1